# Enthalpies of isomers, calculated (gas phase, 298.15 K)

## C3H5NO4 (±0.4 kcal/mol)

isomer: enthalpy above the lowest of these (kcal/mol)
- NC(=O)COC(=O)O: 0.0
- CON(C=O)C(=O)O: 51.9
- O=C(O)/C(CO)=N/O: 55.9
- COC(=O)CON=O: 86.9
- O=COCC[N+](=O)[O-]: 87.5
- O=CC[C@@H](O)[N+](=O)[O-]: 93.8
- CC(=O)CO[N+](=O)[O-]: 118.6
- C[C@@H](C=O)O[N+](=O)[O-]: 122.5
- O=CCCO[N+](=O)[O-]: 123.4
- O=[N+]([O-])O/C=C/CO: 136.9
- CO/C=C/O[N+](=O)[O-]: 144.6
- O=[N+]([O-])/C=C/COO: 166.8

## C6H10S2 (±0.4 kcal/mol)

- C1C[C@@H]2SCC[C@@H]2S1: 0.0
- C1C[C@@H]2CSC[C@@H]2S1: 3.0
- C1C[C@@H]2S[C@@H]2CCS1: 17.2
- CSC1=CCC[C@@H]1S: 17.7
- C1SC[C@@H](C2CC2)S1: 27.2
- CSC=C=CCSC: 48.2

## C15H25N3O5S (±1 kcal/mol)

- CN[C@@]12SC[C@@H](C)C[C@@H]1C[C@@](C(C)=O)([N+](=O)[O-])[C@H](C(N)=O)[C@@H]2OC: 0.0
- COc1cccc(O[C@@](NO)(N2CCCCCCC2)S(N)(=O)=O)c1: 19.3
- CCCS(=O)(=O)[C@@H]1CC[C@@H]2[C@@H](C#N)[C@@H](/C=N/O)OCNC[C@@]21OC: 23.7
- C=C[C@@H]1CCOC[C@]1(NC(=O)OC[C@@H]1CCCCSCN1)[N+](=O)[O-]: 26.2
- O=S(=O)(N[C@@H]1CC[C@@]2(CO)[C@H]3NCOCC[C@@]32C1)[C@@H]1C[C@H]1/C=N/O: 53.1
- CC[C@@]1(C#C[C@@]2(OC)O[C@H]2NO)C[C@@H]1NS(=O)(=O)[C@H]1CCCNC1: 80.3

## C8H10N2O3 (±0.2 kcal/mol)

- CC(=O)N[C@@H]1C(=O)OC[C@H]1CC#N: 0.0
- CC(=O)N[C@@H]1C(=O)OC[C@@H]1CC#N: 0.3